**Calculated enthalpies of homolysis (isolated molecules, 298.15 K, from a machine-learned potential, ±2 kJ/mol)**

**N#Cc1ccc(CC(=N)N)cc1**

bond,radicals formed,enthalpy of homolysis (kJ/mol)
C-C,[C]#N + N=C(N)Cc1cc[c]cc1,559.3
C-H,N#Cc1[c]cc(CC(=N)N)cc1 + [H] (hydrogen atom),479.4
C-H,N#Cc1c[c]c(CC(=N)N)cc1 + [H] (hydrogen atom),475.2
N-H,N#Cc1ccc(CC([NH])=N)cc1 + [H] (hydrogen atom),423.4
C-N,N#Cc1ccc(C[C]=N)cc1 + [NH2] (amino radical),408.0
C-C,N#Cc1cc[c]cc1 + [CH2]C(=N)N,404.9
N-H,[N]=C(N)Cc1ccc(C#N)cc1 + [H] (hydrogen atom),401.6
C-H,N#Cc1ccc([CH]C(=N)N)cc1 + [H] (hydrogen atom),360.3
C-C,[CH2]c1ccc(C#N)cc1 + N=[C]N,322.0

**ClC1CC(C2CC2)CO1**

bond,radicals formed,enthalpy of homolysis (kJ/mol)
C-H,ClC1CC(C2[CH]C2)CO1 + [H] (hydrogen atom),456.6
C-H,ClC1CC([C]2CC2)CO1 + [H] (hydrogen atom),447.8
C-H,ClC1[CH]C(C2CC2)CO1 + [H] (hydrogen atom),408.9
C-C,ClC1C[CH]CO1 + [CH]1CC1,406.9
C-H,Cl[C]1CC(C2CC2)CO1 + [H] (hydrogen atom),403.7
C-H,ClC1CC(C2CC2)[CH]O1 + [H] (hydrogen atom),400.3
C-H,ClC1C[C](C2CC2)CO1 + [H] (hydrogen atom),397.7
C-Cl,[Cl] (chlorine atom) + [CH]1CC(C2CC2)CO1,350.9

**O=CN1CCC(C(F)(F)F)CC1**

bond,radicals formed,enthalpy of homolysis (kJ/mol)
C-F,O=CN1CCC([C](F)F)CC1 + [F] (fluorine atom),534.1
C-H,O=CN1C[CH]C(C(F)(F)F)CC1 + [H] (hydrogen atom),425.1
C-C,O=CN1CC[CH]CC1 + F[C](F)F,418.9
C-H,O=CN1CC[C](C(F)(F)F)CC1 + [H] (hydrogen atom),418.4
C-N,[CH]=O (formyl radical) + FC(F)(F)C1CC[N]CC1,396.7
C-H,O=[C]N1CCC(C(F)(F)F)CC1 + [H] (hydrogen atom),394.9
C-H,O=CN1[CH]CC(C(F)(F)F)CC1 + [H] (hydrogen atom),393.0